# Computed conformers (isolated molecules, atoms numbered as in the SMILES, hydrogens last, from a machine-learned potential, ±0.4 kJ/mol)

## C#CC=C=CCC(=C)C

conformer,shape,ΔE (kJ/mol)
1,C4-C5-C6-C7 -112°; C5-C6-C7-C8 -111°,0.00
2,C4-C5-C6-C7 -119°; C5-C6-C7-C8 9°,1.97
3,C4-C5-C6-C7 -115°; C5-C6-C7-C8 10°,2.01
4,C4-C5-C6-C7 113°; C5-C6-C7-C8 -117°,4.24
5,C4-C5-C6-C7 115°; C5-C6-C7-C8 -118°,4.51

## C#CC=C=CCC1CC1

conformer,shape,ΔE (kJ/mol)
1,C4-C5-C6-C7 119°; C5-C6-C7-C8 153°,0.00
2,C4-C5-C6-C7 113°; C5-C6-C7-C8 -81°,0.69
3,C4-C5-C6-C7 -116°; C5-C6-C7-C8 83°,1.22
4,C4-C5-C6-C7 111°; C5-C6-C7-C8 31°,4.29

## C#CC=C=CCCOC

conformer,shape,ΔE (kJ/mol)
1,C4-C5-C6-C7 119°; C5-C6-C7-O8 62°; C6-C7-O8-C9 -178°,0.00
2,C4-C5-C6-C7 112°; C5-C6-C7-O8 175°; C6-C7-O8-C9 178°,2.41
3,C4-C5-C6-C7 -113°; C5-C6-C7-O8 -173°; C6-C7-O8-C9 -76°,7.14
4,C4-C5-C6-C7 110°; C5-C6-C7-O8 178°; C6-C7-O8-C9 -78°,7.90
5,C4-C5-C6-C7 120°; C5-C6-C7-O8 -72°; C6-C7-O8-C9 91°,10.32